**Geometry and vibrations, computed (gas phase, Å, at the energy minimum)**

CP(C)CC[C@@H](Cl)Oc1ccccc1, C11H16ClOP:

Vibrational wavenumbers, cm⁻¹: 32, 43, 54, 66, 103, 139, 158, 193, 202, 229, 236, 245, 269, 303, 334, 398, 420, 451, 491, 520, 606, 623, 660, 700, 704, 708, 729, 765, 798, 817, 834, 836, 893, 904, 907, 964, 970, 980, 998, 999, 1017, 1047, 1077, 1104, 1140, 1171, 1194, 1198, 1220, 1262, 1292, 1318, 1322, 1332, 1336, 1360, 1372, 1411, 1452, 1465, 1470, 1477, 1481, 1482, 1493, 1533, 1640, 1651, 3023, 3025, 3032, 3058, 3077, 3085, 3110, 3111, 3115, 3127, 3128, 3186, 3193, 3204, 3212, 3221
Zero-point energy: 155.1 kcal/mol
Entropy at 298.15 K (vibrations below 60 cm^-1 counted as 60): 521.5 J/(mol K)
Rotational constants (GHz): 0.693, 0.360, 0.271

30
CP(C)CC[C@@H](Cl)Oc1ccccc1
H 2.391 -1.709 -0.408
H -2.539 -1.288 0.604
C -2.020 -1.628 2.670
H -0.490 -0.091 -2.258
H -2.621 -2.522 2.757
O -1.227 0.789 0.103
H 0.632 1.637 0.281
C 2.194 -1.034 -3.270
H 0.035 0.360 4.478
C -0.478 0.683 2.428
H 0.096 1.594 2.360
H -1.323 -1.696 4.704
C -0.526 -0.016 3.634
Cl -0.910 3.375 0.556
H 0.676 -1.723 -0.869
C -1.206 0.204 1.346
H 3.084 -1.628 -3.067
H -1.245 2.263 -2.033
P 1.920 0.143 -1.887
C 0.230 0.720 -2.381
H 0.420 2.814 -1.872
H 2.359 -0.483 -4.194
H 1.268 -0.598 0.363
H 0.293 0.940 -3.449
H 1.344 -1.707 -3.402
C -1.290 -1.167 3.763
C 1.513 -1.085 -0.579
C -0.342 1.818 -0.173
C -1.981 -0.947 1.464
C -0.255 1.983 -1.671

C1C[C@@H]2CCNC23NCC[C@H]3C1, C10H18N2:

Vibrational wavenumbers, cm⁻¹: 52, 89, 148, 167, 232, 274, 314, 348, 399, 455, 477, 494, 584, 627, 669, 697, 754, 784, 805, 811, 858, 870, 882, 901, 936, 948, 956, 996, 1007, 1044, 1053, 1058, 1078, 1095, 1097, 1100, 1151, 1162, 1186, 1201, 1209, 1246, 1259, 1268, 1273, 1290, 1294, 1294, 1329, 1338, 1350, 1358, 1369, 1375, 1380, 1394, 1399, 1440, 1474, 1485, 1491, 1495, 1499, 1507, 1525, 1536, 3004, 3024, 3027, 3028, 3032, 3050, 3053, 3062, 3066, 3071, 3072, 3075, 3082, 3094, 3114, 3124, 3487, 3538
Zero-point energy: 173.9 kcal/mol
Entropy at 298.15 K (vibrations below 60 cm^-1 counted as 60): 412.2 J/(mol K)
Rotational constants (GHz): 1.278, 1.076, 0.777

30
C1C[C@@H]2CCNC23NCC[C@H]3C1
C 2.603 -0.454 -0.303
H 2.338 -1.289 1.713
H -0.678 1.444 -1.685
C -0.868 0.894 -0.757
H -1.916 2.462 0.284
N -0.026 -1.199 -1.538
H -0.316 -1.447 0.983
C 1.849 -1.304 0.740
H 0.241 -0.880 -2.463
H 1.202 1.064 1.796
H -2.607 -0.186 -0.030
C -0.994 1.888 0.392
C -0.938 1.204 1.753
H -2.796 0.421 -1.664
C 0.343 0.393 1.885
H 1.743 0.746 -1.780
C -1.490 -1.349 -1.501
H 0.404 -0.079 2.869
H -1.803 0.546 1.886
C -2.082 -0.019 -0.970
H 3.010 -1.094 -1.088
H -0.164 2.596 0.328
H 3.429 0.105 0.137
H 1.789 -2.336 0.404
C 0.290 -0.098 -0.598
H -1.750 -2.175 -0.840
C 0.447 -0.685 0.810
N 1.591 0.484 -0.815
H -0.995 1.954 2.544
H -1.857 -1.605 -2.493

COc1ccc([C@@H](Cl)CC2CC2)cc1, C12H15ClO:

Vibrational wavenumbers, cm⁻¹: 27, 42, 62, 90, 110, 137, 161, 192, 239, 265, 290, 328, 383, 410, 422, 446, 485, 548, 565, 644, 706, 742, 773, 788, 821, 823, 835, 843, 852, 925, 945, 949, 980, 1006, 1030, 1049, 1072, 1080, 1086, 1124, 1141, 1155, 1183, 1195, 1204, 1214, 1227, 1230, 1238, 1256, 1288, 1323, 1336, 1345, 1388, 1426, 1456, 1474, 1480, 1489, 1507, 1518, 1519, 1556, 1632, 1664, 3022, 3041, 3084, 3090, 3103, 3139, 3147, 3159, 3166, 3176, 3183, 3207, 3222, 3227, 3241
Zero-point energy: 152.9 kcal/mol
Entropy at 298.15 K (vibrations below 60 cm^-1 counted as 60): 493.4 J/(mol K)
Rotational constants (GHz): 0.889, 0.335, 0.275

29
COc1ccc([C@@H](Cl)CC2CC2)cc1
Cl -0.386 -3.406 1.103
H -1.823 0.346 1.064
C -0.005 -1.249 -1.293
H 1.292 -0.032 3.761
C -0.428 -0.555 -2.409
H 3.669 1.148 2.161
C 3.060 0.311 2.463
H -3.627 1.730 -2.947
H 1.349 1.626 3.010
H 3.601 -0.505 2.920
H -0.056 -0.796 -3.395
H 1.776 -2.054 2.320
H -2.341 2.941 -2.717
C -1.427 0.089 0.090
H -2.844 2.477 -4.357
C -2.688 2.119 -3.345
C 1.495 -1.483 1.433
C -1.867 0.802 -1.028
C 1.869 -0.037 1.620
H -0.547 -1.284 2.073
H 1.687 0.600 0.764
C -0.002 -1.642 1.202
H 0.705 -2.058 -1.407
C -1.362 0.478 -2.282
H 2.035 -1.915 0.588
O -1.714 1.098 -3.438
C 1.671 0.597 2.968
C -0.498 -0.933 -0.022
H -2.593 1.590 -0.902

O=C(Br)C(=O)c1ccc([N+](=O)[O-])cc1, C8H4BrNO4:

Vibrational wavenumbers, cm⁻¹: 12, 29, 52, 76, 116, 152, 207, 238, 289, 335, 357, 390, 414, 464, 514, 537, 632, 664, 678, 689, 731, 777, 813, 855, 871, 892, 993, 1010, 1032, 1062, 1124, 1132, 1200, 1275, 1328, 1348, 1384, 1438, 1530, 1592, 1647, 1654, 1750, 1817, 3214, 3218, 3239, 3241
Zero-point energy: 70.1 kcal/mol
Entropy at 298.15 K (vibrations below 60 cm^-1 counted as 60): 475.0 J/(mol K)
Rotational constants (GHz): 1.651, 0.192, 0.181

18
O=C(Br)C(=O)c1ccc([N+](=O)[O-])cc1
O -2.479 1.108 -2.428
Br -1.469 -0.264 -4.600
C -1.311 -0.903 -1.786
N 1.829 0.723 2.684
H -0.409 1.640 -1.216
O -1.594 -2.057 -1.986
H -0.450 -2.409 0.191
O 2.153 1.897 2.759
C 0.659 1.281 0.598
H 0.984 2.301 0.733
C -0.116 0.898 -0.489
H 0.934 -1.721 2.169
O 2.128 -0.144 3.490
C -1.851 0.159 -2.758
C -0.135 -1.385 0.324
C 0.630 -1.012 1.415
C -0.513 -0.432 -0.626
C 1.011 0.318 1.527

CSc1nc2ccc(C#N)cc2[nH]1, C9H7N3S:

Vibrational wavenumbers, cm⁻¹: 46, 80, 113, 138, 164, 166, 255, 284, 320, 362, 413, 430, 484, 490, 496, 554, 636, 649, 694, 737, 754, 770, 841, 843, 878, 963, 970, 981, 989, 1006, 1142, 1150, 1195, 1250, 1305, 1314, 1359, 1362, 1414, 1465, 1478, 1487, 1501, 1538, 1622, 1674, 2278, 3068, 3169, 3176, 3206, 3209, 3220, 3670
Zero-point energy: 91.2 kcal/mol
Entropy at 298.15 K (vibrations below 60 cm^-1 counted as 60): 442.0 J/(mol K)
Rotational constants (GHz): 2.766, 0.332, 0.297

20
CSc1nc2ccc(C#N)cc2[nH]1
N 0.660 -1.477 0.282
C -2.146 -2.693 -2.305
C -0.488 1.845 -0.076
C 2.186 2.748 2.360
H -2.486 -3.609 -2.780
H 2.360 0.114 2.020
C -0.368 -1.609 -0.616
C 0.337 2.577 0.760
S -0.771 -3.175 -1.250
H 1.235 -2.220 0.633
H -1.268 2.319 -0.652
H 0.212 3.646 0.851
C 0.739 -0.137 0.598
N -0.959 -0.478 -0.907
N 2.861 3.389 3.049
C 1.574 0.576 1.441
H -2.940 -2.258 -1.707
C 1.353 1.952 1.507
H -1.810 -1.980 -3.051
C -0.282 0.469 -0.156

O=C[C@@H]1C[C@@H](S(=O)(=O)c2ccno2)C[C@H]2CCNC[C@@H]21, C13H18N2O4S:

Vibrational wavenumbers, cm⁻¹: 23, 34, 58, 65, 73, 108, 135, 146, 167, 193, 212, 244, 263, 277, 296, 331, 344, 368, 373, 414, 425, 449, 464, 499, 540, 550, 597, 635, 642, 677, 720, 782, 806, 832, 845, 850, 881, 896, 914, 915, 917, 931, 939, 975, 980, 984, 1002, 1036, 1043, 1063, 1075, 1096, 1120, 1135, 1141, 1157, 1164, 1182, 1196, 1199, 1207, 1234, 1237, 1251, 1277, 1282, 1308, 1310, 1330, 1343, 1349, 1357, 1363, 1371, 1386, 1391, 1400, 1405, 1412, 1428, 1435, 1481, 1482, 1487, 1489, 1504, 1504, 1513, 1602, 1768, 2926, 2936, 2947, 2982, 3010, 3022, 3031, 3035, 3058, 3067, 3083, 3085, 3090, 3100, 3116, 3258, 3296, 3539
Zero-point energy: 195.7 kcal/mol
Entropy at 298.15 K (vibrations below 60 cm^-1 counted as 60): 568.7 J/(mol K)
Rotational constants (GHz): 0.679, 0.189, 0.166

38
O=C[C@@H]1C[C@@H](S(=O)(=O)c2ccno2)C[C@H]2CCNC[C@@H]21
H -1.315 0.394 -1.956
C -1.597 0.246 0.154
C 0.128 3.232 -2.483
C -0.864 -1.086 0.314
C -1.085 1.013 -1.082
C 0.905 1.941 -2.282
N -1.297 2.927 -2.553
H -1.819 3.766 -2.768
C 1.035 -3.107 1.982
C 1.143 -0.145 -0.901
H -1.556 3.022 -0.448
H 0.936 -0.751 -1.788
H 0.944 -4.048 5.063
H 0.756 1.302 -3.156
H 0.675 1.810 -0.157
O 0.996 -3.312 -0.601
H -1.201 -1.582 1.223
C -1.541 1.081 1.410
H 0.428 3.714 -3.412
H 2.222 -0.001 -0.845
C 0.649 -0.886 0.340
O -0.845 0.835 2.368
H -2.210 1.958 1.429
H 0.951 -0.357 1.245
C 0.433 1.197 -1.036
H 1.972 2.154 -2.204
O -0.162 -3.701 2.109
C 0.821 -3.799 4.023
H -2.852 2.224 -1.357
H -2.662 0.045 -0.008
H 2.699 -2.736 3.341
O 2.908 -2.185 0.533
S 1.505 -2.446 0.415
N -0.291 -4.140 3.422
C -1.770 2.357 -1.301
H -1.114 -1.731 -0.530
C 1.718 -3.128 3.152
H 0.359 3.922 -1.657